Conformers (calculated, gas phase, atoms numbered as in the SMILES, hydrogens last, ±0.1 kcal/mol)

**CN(CC1CC1)C(=O)CCF**

{"conformer": "1", "shape": "C1-N2-C3-C4 -70°; N2-C3-C4-C5 -148°; C1-N2-C7-O8 171°; N2-C7-C9-C10 180°; C7-C9-C10-F11 -179°", "relative_energy_kcal_per_mol": 0.00}
{"conformer": "2", "shape": "C1-N2-C3-C4 -77°; N2-C3-C4-C5 86°; C1-N2-C7-O8 169°; N2-C7-C9-C10 -179°; C7-C9-C10-F11 -179°", "relative_energy_kcal_per_mol": 0.28}
{"conformer": "3", "shape": "C1-N2-C3-C4 -74°; N2-C3-C4-C5 87°; C1-N2-C7-O8 -4°; N2-C7-C9-C10 180°; C7-C9-C10-F11 179°", "relative_energy_kcal_per_mol": 0.30}
{"conformer": "4", "shape": "C1-N2-C3-C4 -72°; N2-C3-C4-C5 -148°; C1-N2-C7-O8 178°; N2-C7-C9-C10 -100°; C7-C9-C10-F11 69°", "relative_energy_kcal_per_mol": 0.78}
{"conformer": "5", "shape": "C1-N2-C3-C4 -70°; N2-C3-C4-C5 -146°; C1-N2-C7-O8 175°; N2-C7-C9-C10 166°; C7-C9-C10-F11 -75°", "relative_energy_kcal_per_mol": 0.99}

**COC(=O)/N=C/C=C/c1cccs1**

{"conformer": "1", "shape": "C1-O2-C3-O4 1°; O2-C3-N5-C6 158°; N5-C6-C7-C8 179°; C7-C8-C9-C10 180°", "relative_energy_kcal_per_mol": 0.00}
{"conformer": "2", "shape": "C1-O2-C3-O4 0°; O2-C3-N5-C6 -179°; N5-C6-C7-C8 -180°; C7-C8-C9-C10 180°", "relative_energy_kcal_per_mol": 0.03}
{"conformer": "3", "shape": "C1-O2-C3-O4 -1°; O2-C3-N5-C6 -157°; N5-C6-C7-C8 -179°; C7-C8-C9-C10 0°", "relative_energy_kcal_per_mol": 0.97}
{"conformer": "4", "shape": "C1-O2-C3-O4 0°; O2-C3-N5-C6 179°; N5-C6-C7-C8 -180°; C7-C8-C9-C10 0°", "relative_energy_kcal_per_mol": 1.01}
{"conformer": "5", "shape": "C1-O2-C3-O4 -1°; O2-C3-N5-C6 -171°; N5-C6-C7-C8 -1°; C7-C8-C9-C10 180°", "relative_energy_kcal_per_mol": 2.04}

**COC(=O)/N=C/C=C\c1cccs1**

{"conformer": "1", "shape": "C1-O2-C3-O4 1°; O2-C3-N5-C6 147°; N5-C6-C7-C8 -172°; C7-C8-C9-C10 32°", "relative_energy_kcal_per_mol": 0.00}
{"conformer": "2", "shape": "C1-O2-C3-O4 0°; O2-C3-N5-C6 172°; N5-C6-C7-C8 172°; C7-C8-C9-C10 -32°", "relative_energy_kcal_per_mol": 0.35}
{"conformer": "3", "shape": "C1-O2-C3-O4 -1°; O2-C3-N5-C6 -162°; N5-C6-C7-C8 -172°; C7-C8-C9-C10 33°", "relative_energy_kcal_per_mol": 0.38}